Conformers, calculated (gas phase, atoms numbered as in the SMILES, hydrogens last, ±0.4 kJ/mol):

OC(O)(Cc1cccs1)Oc1ccccc1

| conformer | shape | energy above the lowest (kJ/mol) |
| --- | --- | --- |
| 1 | H17-O1-C2-O3 161°; O1-C2-O3-H18 -44°; O1-C2-C4-C5 66°; C2-C4-C5-C6 107°; O1-C2-O10-C11 -172° | 0.00 |
| 2 | H17-O1-C2-O3 -176°; O1-C2-O3-H18 -37°; O1-C2-C4-C5 58°; C2-C4-C5-C6 87°; O1-C2-O10-C11 58° | 3.94 |
| 3 | H17-O1-C2-O3 53°; O1-C2-O3-H18 174°; O1-C2-C4-C5 -175°; C2-C4-C5-C6 97°; O1-C2-O10-C11 48° | 3.95 |
| 4 | H17-O1-C2-O3 48°; O1-C2-O3-H18 173°; O1-C2-C4-C5 -174°; C2-C4-C5-C6 100°; O1-C2-O10-C11 44° | 4.38 |

OC(O)(Cc1ccncc1)Oc1ccccc1

| conformer | shape | energy above the lowest (kJ/mol) |
| --- | --- | --- |
| 1 | H18-O1-C2-O3 -157°; O1-C2-O3-H19 45°; O1-C2-C4-C5 -61°; C2-C4-C5-C6 80°; O1-C2-O11-C12 175° | 0.00 |
| 2 | H18-O1-C2-O3 153°; O1-C2-O3-H19 -44°; O1-C2-C4-C5 65°; C2-C4-C5-C6 -76°; O1-C2-O11-C12 -172° | 0.09 |
| 3 | H18-O1-C2-O3 179°; O1-C2-O3-H19 -40°; O1-C2-C4-C5 57°; C2-C4-C5-C6 88°; O1-C2-O11-C12 63° | 2.59 |
| 4 | H18-O1-C2-O3 52°; O1-C2-O3-H19 58°; O1-C2-C4-C5 -67°; C2-C4-C5-C6 -96°; O1-C2-O11-C12 53° | 3.37 |
| 5 | H18-O1-C2-O3 176°; O1-C2-O3-H19 -50°; O1-C2-C4-C5 59°; C2-C4-C5-C6 89°; O1-C2-O11-C12 77° | 4.61 |

OC(O)(Cc1ccncc1)c1ccccc1

| conformer | shape | energy above the lowest (kJ/mol) |
| --- | --- | --- |
| 1 | H17-O1-C2-O3 58°; O1-C2-O3-H18 63°; O1-C2-C4-C5 -66°; C2-C4-C5-C6 84°; O1-C2-C11-C12 -37° | 0.00 |
| 2 | H17-O1-C2-O3 -57°; O1-C2-O3-H18 -66°; O1-C2-C4-C5 176°; C2-C4-C5-C6 81°; O1-C2-C11-C12 152° | 1.33 |
| 3 | H17-O1-C2-O3 55°; O1-C2-O3-H18 64°; O1-C2-C4-C5 -62°; C2-C4-C5-C6 89°; O1-C2-C11-C12 -160° | 2.56 |

OC(O)(Cl)CC1CCC1

| conformer | shape | energy above the lowest (kJ/mol) |
| --- | --- | --- |
| 1 | H10-O1-C2-O3 71°; O1-C2-O3-H11 -72°; O1-C2-C5-C6 56°; C2-C5-C6-C7 80° | 0.00 |
| 2 | H10-O1-C2-O3 75°; O1-C2-O3-H11 -65°; O1-C2-C5-C6 -63°; C2-C5-C6-C7 178° | 0.17 |
| 3 | H10-O1-C2-O3 52°; O1-C2-O3-H11 69°; O1-C2-C5-C6 -62°; C2-C5-C6-C7 -177° | 0.91 |
| 4 | H10-O1-C2-O3 -60°; O1-C2-O3-H11 -56°; O1-C2-C5-C6 179°; C2-C5-C6-C7 175° | 3.10 |
| 5 | H10-O1-C2-O3 55°; O1-C2-O3-H11 60°; O1-C2-C5-C6 -64°; C2-C5-C6-C7 73° | 3.45 |

OC(O)(Cl)CCl

| conformer | shape | energy above the lowest (kJ/mol) |
| --- | --- | --- |
| 1 | H7-O1-C2-O3 178°; O1-C2-O3-H8 51°; O1-C2-C5-Cl6 -53° | 0.00 |
| 2 | H7-O1-C2-O3 -48°; O1-C2-O3-H8 -72°; O1-C2-C5-Cl6 69° | 2.83 |
| 3 | H7-O1-C2-O3 -69°; O1-C2-O3-H8 67°; O1-C2-C5-Cl6 63° | 13.86 |
| 4 | H7-O1-C2-O3 90°; O1-C2-O3-H8 54°; O1-C2-C5-Cl6 -49° | 17.20 |
| 5 | H7-O1-C2-O3 76°; O1-C2-O3-H8 -77°; O1-C2-C5-Cl6 64° | 18.17 |

OC(O)(Cl)Cc1ccccc1

| conformer | shape | energy above the lowest (kJ/mol) |
| --- | --- | --- |
| 1 | H12-O1-C2-O3 178°; O1-C2-O3-H13 -50°; O1-C2-C5-C6 53°; C2-C5-C6-C7 94° | 0.00 |
| 2 | H12-O1-C2-O3 -49°; O1-C2-O3-H13 -72°; O1-C2-C5-C6 70°; C2-C5-C6-C7 96° | 5.67 |
| 3 | H12-O1-C2-O3 70°; O1-C2-O3-H13 -67°; O1-C2-C5-C6 -63°; C2-C5-C6-C7 90° | 12.49 |
| 4 | H12-O1-C2-O3 56°; O1-C2-O3-H13 60°; O1-C2-C5-C6 -175°; C2-C5-C6-C7 101° | 14.62 |